Calculated conformers (isolated molecules, atoms numbered as in the SMILES, hydrogens last, ±0.1 kcal/mol):

NC/C(O)=C\C(=O)Cc1ccc(C(F)(F)F)cc1

conformer: shape | relative energy (kcal/mol)
1: H19-N1-C2-C3 -112°; N1-C2-C3-O4 -3°; C2-C3-O4-H23 0°; C3-C5-C6-O7 1°; C5-C6-C8-C9 82°; hydrogen bond O4-H···N1 1.83 Å | 0.00
2: H19-N1-C2-C3 -120°; N1-C2-C3-O4 0°; C2-C3-O4-H23 0°; C3-C5-C6-O7 1°; C5-C6-C8-C9 76°; hydrogen bond O4-H···N1 1.83 Å | 0.01
3: H19-N1-C2-C3 129°; N1-C2-C3-O4 -5°; C2-C3-O4-H23 1°; C3-C5-C6-O7 4°; C5-C6-C8-C9 78°; hydrogen bond O4-H···N1 1.83 Å | 0.01
4: H19-N1-C2-C3 -106°; N1-C2-C3-O4 -8°; C2-C3-O4-H23 2°; C3-C5-C6-O7 6°; C5-C6-C8-C9 80°; hydrogen bond O4-H···N1 1.83 Å | 0.04

NCCC(=O)/C=C(/N)O

1: H10-N1-C2-C3 170°; N1-C2-C3-C4 63°; C2-C3-C4-O5 17°; C3-C4-C6-C7 -179°; C6-C7-N8-H17 14°; hydrogen bond O9-H···O5 1.53 Å | 0.00
2: H10-N1-C2-C3 -55°; N1-C2-C3-C4 -62°; C2-C3-C4-O5 -22°; C3-C4-C6-C7 178°; C6-C7-N8-H17 168°; hydrogen bond O9-H···O5 1.52 Å | 0.56
3: H10-N1-C2-C3 178°; N1-C2-C3-C4 66°; C2-C3-C4-O5 66°; C3-C4-C6-C7 179°; C6-C7-N8-H17 8°; hydrogen bond O9-H···O5 1.47 Å | 0.64
4: H10-N1-C2-C3 68°; N1-C2-C3-C4 -179°; C2-C3-C4-O5 64°; C3-C4-C6-C7 179°; C6-C7-N8-H17 11°; hydrogen bond O9-H···O5 1.48 Å | 1.42
5: H10-N1-C2-C3 -61°; N1-C2-C3-C4 177°; C2-C3-C4-O5 -69°; C3-C4-C6-C7 -178°; C6-C7-N8-H17 -170°; hydrogen bond O9-H···O5 1.48 Å | 1.49

NCCC(=O)/C=C(\N)O

1: H10-N1-C2-C3 -64°; N1-C2-C3-C4 67°; C2-C3-C4-O5 73°; C3-C4-C6-C7 178°; C6-C7-N8-H17 0°; hydrogen bond N8-H···O5 1.84 Å | 0.00
2: H10-N1-C2-C3 49°; N1-C2-C3-C4 -71°; C2-C3-C4-O5 49°; C3-C4-C6-C7 -180°; C6-C7-N8-H17 -179°; hydrogen bond N1-H···O5 2.23 Å; hydrogen bond N8-H···O5 1.84 Å | 0.28
3: H10-N1-C2-C3 -58°; N1-C2-C3-C4 -177°; C2-C3-C4-O5 74°; C3-C4-C6-C7 177°; C6-C7-N8-H17 -178°; hydrogen bond N8-H···O5 1.84 Å | 0.84
4: H10-N1-C2-C3 177°; N1-C2-C3-C4 -179°; C2-C3-C4-O5 -23°; C3-C4-C6-C7 179°; C6-C7-N8-H17 2°; hydrogen bond N8-H···O5 1.85 Å | 0.95
5: H10-N1-C2-C3 -58°; N1-C2-C3-C4 -180°; C2-C3-C4-O5 0°; C3-C4-C6-C7 -180°; C6-C7-N8-H17 0°; hydrogen bond N8-H···O5 1.86 Å | 1.26

NCCC(=O)/C=C(/O)C=O

1: H11-N1-C2-C3 -168°; N1-C2-C3-C4 -67°; C2-C3-C4-O5 -4°; C3-C4-C6-C7 179°; C6-C7-O8-H18 180°; hydrogen bond O8-H···O10 1.98 Å | 0.00
2: H11-N1-C2-C3 -60°; N1-C2-C3-C4 66°; C2-C3-C4-O5 4°; C3-C4-C6-C7 -178°; C6-C7-O8-H18 180°; hydrogen bond O8-H···O10 1.98 Å | 0.84
3: H11-N1-C2-C3 -69°; N1-C2-C3-C4 -176°; C2-C3-C4-O5 2°; C3-C4-C6-C7 179°; C6-C7-O8-H18 180°; hydrogen bond O8-H···O10 1.98 Å | 1.60
4: H11-N1-C2-C3 59°; N1-C2-C3-C4 179°; C2-C3-C4-O5 -1°; C3-C4-C6-C7 -177°; C6-C7-O8-H18 -180°; hydrogen bond O8-H···O10 1.98 Å | 2.20